Conformers, calculated (gas phase, atoms numbered as in the SMILES, hydrogens last, machine-learned potential, ±0.1 kcal/mol):

**CCO[C@@]1(C(N)=O)O[C@H](B(O)O)c2onnc2[C@@H]1N(C)C(C)=O**

conformer  shape                                                                                                                                                             ΔE (kcal/mol)
1          C1-C2-O3-C4 -170°; C2-O3-C4-C5 -55°; O3-C4-C5-N6 -52°; C4-C5-N6-H29 -171°; O8-C9-B10-O11 -180°; hydrogen bond N6-H···O23 2.21 Å; hydrogen bond O12-H···O8 2.09 Å  0.00
2          C1-C2-O3-C4 -172°; C2-O3-C4-C5 -52°; O3-C4-C5-N6 129°; C4-C5-N6-H29 -10°; O8-C9-B10-O11 27°                                                                       3.90
3          C1-C2-O3-C4 -174°; C2-O3-C4-C5 -55°; O3-C4-C5-N6 -54°; C4-C5-N6-H29 -171°; O8-C9-B10-O11 -65°; hydrogen bond N6-H···O23 2.20 Å                                    6.83
4          C1-C2-O3-C4 -173°; C2-O3-C4-C5 -54°; O3-C4-C5-N6 134°; C4-C5-N6-H29 -177°; O8-C9-B10-O11 149°                                                                     8.38
5          C1-C2-O3-C4 -79°; C2-O3-C4-C5 -42°; O3-C4-C5-N6 125°; C4-C5-N6-H29 -2°; O8-C9-B10-O11 -14°                                                                        9.73

**CCO[C@@]1(C(N)=O)O[C@H](B(O)O)c2onnc2[C@H]1N(C)C(C)=O**

conformer  shape                                                                                                                           ΔE (kcal/mol)
1          C1-C2-O3-C4 -169°; C2-O3-C4-C5 -53°; O3-C4-C5-N6 140°; C4-C5-N6-H29 173°; O8-C9-B10-O11 -156°                                   0.00
2          C1-C2-O3-C4 -167°; C2-O3-C4-C5 -55°; O3-C4-C5-N6 149°; C4-C5-N6-H29 164°; O8-C9-B10-O11 -159°; hydrogen bond O12-H···O8 2.25 Å  0.49
3          C1-C2-O3-C4 141°; C2-O3-C4-C5 -57°; O3-C4-C5-N6 152°; C4-C5-N6-H29 163°; O8-C9-B10-O11 22°; hydrogen bond O11-H···O8 2.24 Å     0.92
4          C1-C2-O3-C4 -170°; C2-O3-C4-C5 -55°; O3-C4-C5-N6 144°; C4-C5-N6-H29 169°; O8-C9-B10-O11 -20°                                    4.32

**C1CN[C@@H]2c3nonc3CCN[C@H]2C1**

conformer  shape                                       ΔE (kcal/mol)
1          C5 on C4 equatorial; N12 on C13 equatorial  0.00
2          C5 on C4 equatorial; N12 on C13 equatorial  2.58
3          C5 on C4 equatorial; N12 on C13 equatorial  7.08

**CCc1ccc2cccc(OC(C)=O)c2c1**

conformer  shape                                                        ΔE (kcal/mol)
1          C1-C2-C3-C4 75°; C9-C10-O11-C12 -97°; C10-O11-C12-C13 -178°  0.00
2          C1-C2-C3-C4 74°; C9-C10-O11-C12 99°; C10-O11-C12-C13 -180°   0.07
3          C1-C2-C3-C4 -72°; C9-C10-O11-C12 69°; C10-O11-C12-C13 178°   0.22
4          C1-C2-C3-C4 75°; C9-C10-O11-C12 -98°; C10-O11-C12-C13 6°     2.74
5          C1-C2-C3-C4 77°; C9-C10-O11-C12 97°; C10-O11-C12-C13 -4°     2.75

**C=C[C@@H]1[C@@H](Cl)C[C@@]1(OC)[C@H](C)N(N)[C@H](CF)CC(F)(F)F**

conformer  shape                                                                                                                             ΔE (kcal/mol)
1          C1-C2-C3-C4 -116°; C6-C7-O8-C9 32°; C6-C7-C10-C11 -76°; C7-C10-N12-N13 53°; C10-N12-N13-H36 82°; hydrogen bond N13-H···O8 2.09 Å  0.00
2          C1-C2-C3-C4 -141°; C6-C7-O8-C9 -36°; C6-C7-C10-C11 -79°; C7-C10-N12-N13 62°; C10-N12-N13-H36 43°                                  0.95
3          C1-C2-C3-C4 -14°; C6-C7-O8-C9 -42°; C6-C7-C10-C11 -67°; C7-C10-N12-N13 -149°; C10-N12-N13-H36 89°                                 1.35
4          C1-C2-C3-C4 -120°; C6-C7-O8-C9 75°; C6-C7-C10-C11 164°; C7-C10-N12-N13 -85°; C10-N12-N13-H36 -89°                                 1.36
5          C1-C2-C3-C4 -15°; C6-C7-O8-C9 72°; C6-C7-C10-C11 158°; C7-C10-N12-N13 -81°; C10-N12-N13-H36 -88°                                  2.23

**C=C[C@@H]1[C@@H](Cl)C[C@]1(OC)[C@@H](C)N(N)[C@H](CF)CC(F)(F)F**

conformer  shape                                                                                                                             ΔE (kcal/mol)
1          C1-C2-C3-C4 -20°; C6-C7-O8-C9 157°; C6-C7-C10-C11 -56°; C7-C10-N12-N13 79°; C10-N12-N13-H36 43°; hydrogen bond N13-H···O8 2.13 Å  0.00
2          C1-C2-C3-C4 -12°; C6-C7-O8-C9 164°; C6-C7-C10-C11 -37°; C7-C10-N12-N13 167°; C10-N12-N13-H36 -72°                                 0.73
3          C1-C2-C3-C4 -126°; C6-C7-O8-C9 40°; C6-C7-C10-C11 67°; C7-C10-N12-N13 148°; C10-N12-N13-H36 46°                                   0.83
4          C1-C2-C3-C4 -138°; C6-C7-O8-C9 64°; C6-C7-C10-C11 81°; C7-C10-N12-N13 -54°; C10-N12-N13-H36 -27°                                  1.93
5          C1-C2-C3-C4 -135°; C6-C7-O8-C9 161°; C6-C7-C10-C11 69°; C7-C10-N12-N13 71°; C10-N12-N13-H36 -84°                                  4.45